Isomers (calculated, gas phase, 298.15 K):

**C15H29N2O2PSSi (±1.3 kJ/mol)**

isomer,relative enthalpy (kJ/mol)
Cc1[nH]ccc1/C=C(/[Si@](C)(CN(C)C)CP(C)C)S(C)(=O)=O,1.2
Cc1[nH]ccc1/C=C(\[Si@](C)(CN(C)C)CP(C)C)S(C)(=O)=O,0.0

**C12H12O (±1 kJ/mol)**

isomer,relative enthalpy (kJ/mol)
O/C=C/C=C\C=C/c1ccccc1,15.3
O/C=C/C=C/C=C\c1ccccc1,9.7
O/C=C/C=C\C=C\c1ccccc1,5.3
O/C=C/C=C/C=C/c1ccccc1,0.0

**C4H7F3N2 (±0.8 kJ/mol)**

isomer,relative enthalpy (kJ/mol)
NN[C@H]1C[C@H]1C(F)(F)F,10.7
NN[C@H]1C[C@@H]1C(F)(F)F,0.0

**C2H4O3S (±1.2 kJ/mol)**

isomer,relative enthalpy (kJ/mol)
O=C(O)[C@H](O)S,18.2
O=C(O)OCS,0.0

**C7H14N2O2 (±0.9 kJ/mol)**

isomer,relative enthalpy (kJ/mol)
CN(C)CC(=O)/N=C/CCO,0.8
CN(C)CC(=O)/N=C\CCO,0.0

**C5H8O2 (±1.4 kJ/mol)**

isomer,relative enthalpy (kJ/mol)
[O-]/[O+]=C\C1CCC1,343.1
C=CCOCC=O,13.6
COCC(C)=C=O,0.0

**C13H22F2 (±3 kJ/mol)**

isomer,relative enthalpy (kJ/mol)
CC(C)[C@]1(C(F)F)C[C@H]2CCCCC[C@H]21,48.8
FC(F)[C@@]12CCCCC[C@H]1CCCCC2,6.7
FC(F)[C@]12CCCCCC[C@@H]1CCCC2,0.0

**C10H13N5O5S (±1.3 kJ/mol)**

isomer,relative enthalpy (kJ/mol)
O=C(O[C@]12C[C@H]([N+](=O)[O-])OCC[C@@H]1CCN2)c1nnsn1,10.3
O=C(O[C@]12C[C@@H]([N+](=O)[O-])OCC[C@H]1CCN2)c1nnsn1,7.4
O=C(O[C@]12C[C@H]([N+](=O)[O-])OCC[C@H]1CCN2)c1nnsn1,4.4
O=C(O[C@]12C[C@@H]([N+](=O)[O-])OCC[C@@H]1CCN2)c1nnsn1,0.0